Geometry and vibrations (computed, isolated molecules, Å, at the energy minimum)

CP(C)Nc1cc(P(C)C)c([C@@H](S)CO)nc1CF, C12H21FN2OP2S:

Vibrational wavenumbers, cm⁻¹: 18, 22, 38, 46, 60, 69, 82, 106, 114, 135, 144, 166, 191, 193, 201, 208, 212, 217, 232, 242, 255, 259, 269, 288, 297, 317, 337, 376, 416, 440, 453, 469, 499, 519, 545, 593, 630, 678, 692, 696, 723, 724, 727, 765, 802, 811, 829, 831, 878, 883, 892, 911, 921, 925, 926, 968, 970, 986, 1009, 1015, 1066, 1083, 1101, 1179, 1208, 1240, 1243, 1248, 1299, 1313, 1317, 1318, 1331, 1332, 1360, 1385, 1396, 1410, 1420, 1450, 1462, 1463, 1465, 1466, 1473, 1478, 1480, 1482, 1492, 1499, 1506, 1599, 1627, 2688, 3022, 3025, 3026, 3031, 3037, 3056, 3085, 3111, 3113, 3114, 3115, 3121, 3125, 3129, 3136, 3137, 3148, 3185, 3557, 3790
Zero-point energy: 200.4 kcal/mol
Entropy at 298.15 K (vibrations below 60 cm^-1 counted as 60): 676.5 J/(mol K)
Rotational constants (GHz): 0.371, 0.188, 0.143

40
C12H21FN2OP2S
H 2.05 -3.21 -0.65
H 3.09 2.33 -2.71
H -0.96 -1.22 3.54
H -3.84 0.11 0.94
F 3.06 -1.66 -1.47
H -0.59 1.59 -0.37
H -0.46 -3.53 4.07
H 0.27 0.74 -4.86
H -1.27 3.04 0.98
N 1.10 0.35 -2.05
C 1.84 -2.30 -1.20
H -0.32 2.76 2.45
P -1.97 1.00 2.20
H -2.39 -3.28 1.45
H 2.11 3.80 -2.95
C -0.80 0.06 1.13
P 0.68 1.85 -2.76
H 2.23 3.07 -1.35
H 0.99 2.33 -5.10
C -1.31 2.70 2.01
C 0.59 -0.13 -0.85
C -0.06 -3.13 3.14
C -0.29 0.59 -0.05
C -0.39 -1.24 1.49
C -3.40 1.10 1.05
H -3.11 1.48 0.07
N 0.48 -1.93 0.74
C 1.03 1.42 -4.50
S -2.64 -2.45 2.48
O 1.28 -2.77 3.39
H 1.97 -0.09 -2.33
H -0.13 -3.91 2.38
C -0.91 -1.93 2.72
H -4.15 1.77 1.48
H 1.40 -2.53 -2.17
C 0.94 -1.41 -0.40
H 1.65 -2.55 2.53
H -1.97 3.37 2.57
C 2.18 2.85 -2.41
H 2.01 0.97 -4.61

CP(C)Nc1cc(S)cnn1, C6H10N3PS:

Vibrational wavenumbers, cm⁻¹: 22, 33, 101, 158, 174, 194, 204, 212, 224, 261, 274, 311, 394, 411, 438, 542, 606, 619, 697, 703, 720, 755, 832, 836, 877, 882, 901, 921, 939, 970, 972, 1030, 1128, 1157, 1203, 1313, 1320, 1333, 1352, 1463, 1463, 1464, 1464, 1474, 1482, 1572, 1617, 2715, 3026, 3027, 3112, 3115, 3134, 3135, 3187, 3200, 3539
Zero-point energy: 98.9 kcal/mol
Entropy at 298.15 K (vibrations below 60 cm^-1 counted as 60): 461.6 J/(mol K)
Rotational constants (GHz): 1.554, 0.419, 0.360

21
C6H10N3PS
H -0.48 -3.17 0.04
C 0.60 0.50 -0.56
H 0.78 -1.25 3.19
H -0.92 -1.43 3.65
N 1.91 1.66 -2.06
N 0.62 -0.40 0.48
H -1.04 -3.45 1.69
P -0.73 -1.09 1.26
H 1.56 -0.71 0.69
H 1.00 2.93 -3.37
C -0.23 -0.88 3.01
H -1.54 0.82 -0.61
S -1.89 2.74 -2.74
C 0.83 2.23 -2.56
C -0.35 -2.87 1.08
C -0.47 1.97 -2.08
N 1.80 0.79 -1.06
H 0.67 -3.10 1.39
C -0.59 1.08 -1.04
H -0.28 0.17 3.28
H -1.25 3.46 -3.67

CP(C)Nc1ccc2nncnc2c1, C9H11N4P:

Vibrational wavenumbers, cm⁻¹: 15, 30, 104, 118, 176, 205, 208, 231, 252, 284, 289, 300, 396, 407, 468, 504, 542, 575, 579, 628, 685, 697, 720, 730, 786, 801, 832, 843, 849, 872, 880, 917, 970, 971, 978, 988, 996, 1048, 1138, 1158, 1226, 1267, 1308, 1320, 1333, 1348, 1352, 1425, 1463, 1464, 1465, 1473, 1481, 1499, 1528, 1558, 1608, 1664, 3024, 3025, 3110, 3113, 3132, 3136, 3186, 3200, 3200, 3214, 3549
Zero-point energy: 121.3 kcal/mol
Entropy at 298.15 K (vibrations below 60 cm^-1 counted as 60): 471.9 J/(mol K)
Rotational constants (GHz): 2.036, 0.272, 0.256

25
C9H11N4P
C 1.17 0.24 -0.87
H 0.05 -2.53 3.17
C -1.25 0.21 -0.74
C -2.42 1.53 -3.83
N -1.30 1.82 -4.54
N -2.51 1.02 -2.62
C -0.12 1.05 -2.74
N 0.03 -0.61 1.11
C 1.06 -2.47 2.77
C -0.03 -0.05 -0.16
C -1.31 0.76 -2.04
H -0.88 -0.78 1.52
H -0.04 -0.07 3.92
P 1.42 -0.81 2.09
C 0.95 0.19 3.55
N -0.14 1.57 -3.98
H 0.96 1.25 3.28
C 1.13 0.78 -2.13
H 1.68 0.03 4.34
H 2.03 1.00 -2.68
H 1.76 -2.68 3.57
H 1.18 -3.22 1.99
H -2.18 -0.00 -0.23
H 2.12 0.03 -0.40
H -3.35 1.75 -4.34

CP(C)Nc1ncco1, C5H9N2OP:

Vibrational wavenumbers, cm⁻¹: 49, 96, 149, 188, 211, 240, 244, 302, 320, 409, 414, 609, 686, 707, 722, 731, 759, 839, 864, 867, 880, 922, 932, 978, 991, 1090, 1133, 1177, 1245, 1313, 1327, 1349, 1457, 1470, 1476, 1489, 1500, 1587, 1645, 3036, 3036, 3122, 3124, 3142, 3143, 3274, 3315, 3646
Zero-point energy: 88.9 kcal/mol
Entropy at 298.15 K (vibrations below 60 cm^-1 counted as 60): 404.1 J/(mol K)
Rotational constants (GHz): 3.120, 0.867, 0.822

18
C5H9N2OP
C -1.58 -0.83 -1.49
H 2.15 -0.48 -1.88
P 0.08 -1.56 -1.25
C 1.09 -0.26 -2.03
N 0.35 -1.26 0.42
H 0.90 -0.28 -3.11
H -1.63 0.20 -1.14
H 0.86 0.73 -1.64
H -1.81 -0.86 -2.56
C -0.03 1.88 1.83
N -0.10 1.08 0.68
H 0.53 1.32 3.92
H -2.32 -1.43 -0.97
H 0.64 -2.05 0.98
H -0.26 2.93 1.80
O 0.54 -0.16 2.44
C 0.35 1.13 2.88
C 0.25 -0.09 1.12

CP(C)OB(O)[C@@H]1C[C@@H]2CNCC[C@@H]2c2ccccc21, C15H23BNO2P:

Vibrational wavenumbers, cm⁻¹: 24, 40, 55, 69, 92, 100, 109, 149, 172, 187, 195, 222, 231, 262, 269, 282, 309, 332, 350, 353, 406, 428, 442, 470, 488, 500, 518, 555, 578, 624, 628, 664, 684, 699, 711, 719, 754, 769, 787, 805, 820, 828, 839, 861, 876, 888, 892, 902, 926, 962, 969, 970, 979, 990, 1000, 1025, 1057, 1059, 1069, 1092, 1109, 1122, 1144, 1158, 1174, 1180, 1188, 1204, 1213, 1223, 1263, 1277, 1294, 1308, 1309, 1322, 1324, 1336, 1342, 1348, 1363, 1372, 1379, 1388, 1396, 1402, 1416, 1454, 1465, 1467, 1480, 1484, 1486, 1489, 1498, 1499, 1501, 1525, 1619, 1647, 2989, 2991, 3004, 3024, 3024, 3028, 3028, 3029, 3032, 3081, 3084, 3085, 3090, 3115, 3119, 3131, 3143, 3152, 3183, 3195, 3206, 3493, 3805
Zero-point energy: 230.5 kcal/mol
Entropy at 298.15 K (vibrations below 60 cm^-1 counted as 60): 589.7 J/(mol K)
Rotational constants (GHz): 0.493, 0.229, 0.186

43
C15H23BNO2P
H -2.51 -3.73 -2.74
H -3.04 0.45 -1.99
C -1.56 -2.94 -0.98
O -0.36 1.59 -1.93
H 0.36 -0.83 2.67
C -0.54 -2.00 1.14
H 0.22 -4.01 0.72
H 1.86 3.94 1.60
H 2.68 -1.44 1.74
N 2.32 -1.31 0.80
H -0.77 0.82 -2.32
H 2.58 -3.32 0.35
H -1.87 0.07 2.25
C -2.61 -0.51 -1.72
H 2.09 5.50 0.78
C -2.32 -2.85 -2.14
H 0.89 -3.23 2.14
H 1.71 0.64 1.23
C 1.79 -2.57 0.32
H -3.47 -1.53 -3.39
H 2.70 2.50 -0.31
C 0.04 -0.67 1.64
H -2.49 1.23 0.29
H 0.54 5.13 1.54
H 3.07 3.92 -1.32
C 1.38 4.70 0.99
C -1.29 -1.83 -0.18
C 0.57 -3.05 1.11
C -1.82 -0.59 -0.56
C -2.86 -1.62 -2.51
H -1.17 -3.91 -0.70
H -1.28 -2.32 1.87
O -0.06 2.74 0.09
C -1.54 0.68 0.21
C 1.28 -0.28 0.83
H 1.02 -0.09 -0.21
H -0.65 1.33 2.07
H 1.51 -2.43 -0.73
B -0.61 1.69 -0.60
C 2.32 3.16 -1.10
C -1.04 0.41 1.63
P 0.78 4.01 -0.59
H 2.14 2.58 -2.00

CP(C)OB(O)[C@@H]1CC[C@@H](N)C1, C7H17BNO2P:

Vibrational wavenumbers, cm⁻¹: 7, 24, 42, 75, 97, 138, 165, 191, 218, 222, 236, 272, 279, 318, 377, 386, 401, 474, 561, 594, 675, 695, 718, 720, 754, 790, 827, 838, 857, 871, 890, 902, 932, 952, 969, 982, 1001, 1040, 1057, 1065, 1086, 1149, 1188, 1219, 1238, 1281, 1294, 1311, 1312, 1325, 1338, 1347, 1371, 1383, 1395, 1405, 1455, 1465, 1466, 1483, 1484, 1492, 1515, 1655, 2992, 3026, 3029, 3030, 3050, 3050, 3070, 3088, 3090, 3117, 3118, 3122, 3126, 3133, 3498, 3585, 3846
Zero-point energy: 156.2 kcal/mol
Entropy at 298.15 K (vibrations below 60 cm^-1 counted as 60): 504.7 J/(mol K)
Rotational constants (GHz): 1.314, 0.451, 0.391

29
C7H17BNO2P
C 0.15 0.14 0.82
C -1.71 1.29 1.83
B 0.70 -1.24 0.30
H 0.42 0.93 0.13
H -1.86 0.24 -0.09
H 2.32 0.72 -2.12
H 1.37 -3.00 0.74
H 2.66 -0.84 -2.92
H 1.39 1.29 2.19
C 0.59 0.55 2.24
H 1.85 0.48 -3.80
H -1.76 -0.79 1.34
H -0.01 -1.49 -4.52
O 0.78 -1.58 -1.03
C 0.10 -1.95 -3.53
H 0.97 -2.61 -3.54
P 0.31 -0.62 -2.30
C -1.39 0.13 0.89
H -2.11 2.66 0.36
O 1.10 -2.19 1.19
C -0.67 1.12 2.93
C 1.95 -0.01 -2.83
H -1.61 3.34 1.75
H -2.73 1.22 2.22
H -0.80 -2.52 -3.31
H -0.48 2.06 3.45
N -1.46 2.55 1.13
H -1.05 0.42 3.67
H 0.97 -0.30 2.80